## Reaction enthalpies from bond strengths (calculated, gas phase, 298.15 K, bond dissociation enthalpies in kJ/mol, machine-learned potential, ±2 kJ/mol)

COC1CCNC1NN + CCl (chloromethane) -> C (methane) + COC1CC(Cl)NC1NN; broken H-C in COC1CCNC1NN 385, C-Cl in CCl (chloromethane) 350; formed H-C in C (methane) 438, C-Cl in COC1CC(Cl)NC1NN 340; ΔH 735 - 778 = -43 kJ/mol

CC(=O)c1cc2ccc(C(C)(C)C)cc2o1 + ClCl (chlorine) -> CC(C)(C)c1ccc2cc(Cl)oc2c1 + CC(=O)Cl (acetyl chloride); broken C-C in CC(=O)c1cc2ccc(C(C)(C)C)cc2o1 444, Cl-Cl in ClCl (chlorine) 242; formed C-Cl in CC(C)(C)c1ccc2cc(Cl)oc2c1 424, C-Cl in CC(=O)Cl (acetyl chloride) 352; ΔH 686 - 776 = -90 kJ/mol

COC1CC1C=COC(F)(F)F + CCl (chloromethane) -> COC1CC1C + FC(F)(F)OC=CCl; broken C-C in COC1CC1C=COC(F)(F)F 481, C-Cl in CCl (chloromethane) 350; formed C-C in COC1CC1C 413, C-Cl in FC(F)(F)OC=CCl 400; ΔH 831 - 813 = 18 kJ/mol